Enthalpies of isomers, calculated (gas phase, 298.15 K, from a machine-learned potential, ±0.2 kcal/mol)

C9H9Cl

isomer                       relative enthalpy (kcal/mol)
C#CC[C@H]1C=C[C@H](Cl)C=C1   0.0
C#CC[C@H]1C=C[C@@H](Cl)C=C1  0.0

C9H16ClNO2

isomer                         relative enthalpy (kcal/mol)
CC(C)(C/C=N/O)[C@@]1(Cl)CCOC1  0.0
CC(C)(C/C=N\O)[C@@]1(Cl)CCOC1  0.2

C5H6N2O4

isomer                         relative enthalpy (kcal/mol)
NC(=O)/C=C/C(=O)C[N+](=O)[O-]  0.0
NC(=O)/C=C\C(=O)C[N+](=O)[O-]  1.3